Enthalpies of isomers, calculated (isolated molecules, 298.15 K, ±0.01 eV)

**C3H6FNO**

isomer: enthalpy above the lowest of these (eV)
- OC/N=C/CF: 0.000
- CO[C@@H]1N[C@H]1F: 0.765
- C[C@@H](CF)N=O: 1.382

**C5H11NO2**

- N[C@@H]1C[C@H](CO)CO1: 0.000
- N[C@@H]1C[C@@H](CO)CO1: 0.044